Calculated reaction thermochemistry (gas phase, 298.15 K, ±2 kJ/mol):

| reaction | heat of reaction (kJ/mol) | ΔG (kJ/mol) |
| --- | --- | --- |
| Oc1nc(Br)ncc1Cl + Cl ⇌ Oc1ccnc(Br)n1 + ClCl | 105.4 | 103.4 |
| CN=CCNCCO + O ⇌ O=CCNCCO + CN | 26.1 | 23.0 |
| OB(O)c1nnncc1Cl + Cl ⇌ OB(O)c1ccnnn1 + ClCl | 109.7 | 108.3 |
| CC + CS(=O)C=O ⇌ CC(=O)S(C)=O + C | -52.5 | -49.3 |